Bond dissociation enthalpies of CC(O)C(=O)OCC(=O)O, computed (gas phase, 298.15 K, from a machine-learned potential, ±0.02 eV):

{"bond": "C-C", "radicals_formed": "methyl radical ([CH3]) + O=C(O)COC(=O)[CH]O", "bond_dissociation_enthalpy_ev": 3.321}
{"bond": "C-H", "radicals_formed": "C[C](O)C(=O)OCC(=O)O + hydrogen atom ([H])", "bond_dissociation_enthalpy_ev": 3.563}
{"bond": "C-O", "radicals_formed": "CC(O)C([O])=O + [CH2]C(=O)O", "bond_dissociation_enthalpy_ev": 3.692}
{"bond": "C-O", "radicals_formed": "C[CH]C(=O)OCC(=O)O + hydroxyl radical ([OH])", "bond_dissociation_enthalpy_ev": 3.910}
{"bond": "C-C", "radicals_formed": "[CH2]OC(=O)C(C)O + O=[C]O", "bond_dissociation_enthalpy_ev": 3.913}
{"bond": "C-C", "radicals_formed": "C[CH]O + O=[C]OCC(=O)O", "bond_dissociation_enthalpy_ev": 3.988}
{"bond": "C-H", "radicals_formed": "CC(O)C(=O)O[CH]C(=O)O + hydrogen atom ([H])", "bond_dissociation_enthalpy_ev": 4.071}
{"bond": "C-O", "radicals_formed": "CC(O)[C]=O + [O]CC(=O)O", "bond_dissociation_enthalpy_ev": 4.430}
{"bond": "C-H", "radicals_formed": "[CH2]C(O)C(=O)OCC(=O)O + hydrogen atom ([H])", "bond_dissociation_enthalpy_ev": 4.478}
{"bond": "C-O", "radicals_formed": "CC(O)C(=O)OC[C]=O + hydroxyl radical ([OH])", "bond_dissociation_enthalpy_ev": 4.750}
{"bond": "O-H", "radicals_formed": "CC([O])C(=O)OCC(=O)O + hydrogen atom ([H])", "bond_dissociation_enthalpy_ev": 4.764}
{"bond": "O-H", "radicals_formed": "CC(O)C(=O)OCC([O])=O + hydrogen atom ([H])", "bond_dissociation_enthalpy_ev": 4.852}